**Reaction enthalpies from bond strengths, computed (gas phase, 298.15 K, bond dissociation enthalpies in kcal/mol, machine-learned potential, ±0.5 kcal/mol)**

COC(=O)CCCCN + ammonia (N) -> NCCCN + methyl acetate (COC(C)=O); broken C-C in COC(=O)CCCCN 86.0, N-H in ammonia (N) 107.2; formed C-N in NCCCN 85.9, C-H in methyl acetate (COC(C)=O) 98.5; ΔH 193.2 - 184.4 = 8.8 kcal/mol

COC(=O)CCCCO + hydrogen ([H][H]) -> methanol (CO) + O=CCCCCO; broken O-C in COC(=O)CCCCO 99.7, H-H in hydrogen ([H][H]) 104.1; formed O-H in methanol (CO) 104.7, C-H in O=CCCCCO 88.5; ΔH 203.8 - 193.2 = 10.6 kcal/mol

COC(=O)CCCSC + methane (C) -> COC(=O)CC(C)CSC + hydrogen ([H][H]); broken C-H in COC(=O)CCCSC 98.5, C-H in methane (C) 104.7; formed C-C in COC(=O)CC(C)CSC 87.5, H-H in hydrogen ([H][H]) 104.1; ΔH 203.2 - 191.6 = 11.6 kcal/mol

COCCCCC=O + chloromethane (CCl) -> CCCCC=O + COCCl; broken C-C in COCCCCC=O 87.6, C-Cl in chloromethane (CCl) 83.6; formed C-C in CCCCC=O 89.5, C-Cl in COCCl 83.4; ΔH 171.2 - 172.9 = -1.7 kcal/mol

COCCCCCF + hydrogen ([H][H]) -> CCF + CCCOC; broken C-C in COCCCCCF 90.1, H-H in hydrogen ([H][H]) 104.1; formed C-H in CCF 102.9, C-H in CCCOC 101.6; ΔH 194.2 - 204.5 = -10.3 kcal/mol

COCCCCS + hydrogen ([H][H]) -> dimethyl ether (COC) + CCCS; broken C-C in COCCCCS 86.5, H-H in hydrogen ([H][H]) 104.1; formed C-H in dimethyl ether (COC) 96.1, C-H in CCCS 101.4; ΔH 190.6 - 197.5 = -6.9 kcal/mol

COCCCNC(C)=O + hydrogen chloride (Cl) -> chloromethane (CCl) + CC(=O)NCCCO; broken C-O in COCCCNC(C)=O 84.7, Cl-H in hydrogen chloride (Cl) 103.0; formed C-Cl in chloromethane (CCl) 83.6, O-H in CC(=O)NCCCO 105.6; ΔH 187.7 - 189.2 = -1.5 kcal/mol